# Calculated electron affinities of radicals (isolated molecules, 298.15 K, ±2 kJ/mol)

radical	anion	electron affinity (kJ/mol)
COC(=O)[C]1CC1NO	COC(=O)[C-]1CC1NO	207
COC(=O)C1CC1N[O]	COC(=O)C1CC1N[O-]	87
COC(=O)[C]1CCSC1	COC(=O)[C-]1CCSC1	169
COC(=O)[C]1OCCS1	COC(=O)[C-]1OCCS1	118